# Conformers (calculated, isolated molecules, atoms numbered as in the SMILES, hydrogens last, ±0.4 kJ/mol)

## Cc1ccc(/C(O)=C/C(=O)CP(C)C)cc1

conformer: shape, energy above the lowest (kJ/mol)
1: C4-C5-C6-O7 -164°; C5-C6-O7-H22 -179°; C6-C8-C9-O10 -1°; C8-C9-C11-P12 -95°; C9-C11-P12-C13 -56°; hydrogen bond O7-H···O10 1.61 Å, 0.00
2: C4-C5-C6-O7 -163°; C5-C6-O7-H22 -179°; C6-C8-C9-O10 -1°; C8-C9-C11-P12 -94°; C9-C11-P12-C13 48°; hydrogen bond O7-H···O10 1.61 Å, 0.05
3: C4-C5-C6-O7 -12°; C5-C6-O7-H22 179°; C6-C8-C9-O10 0°; C8-C9-C11-P12 -92°; C9-C11-P12-C13 -50°; hydrogen bond O7-H···O10 1.61 Å, 0.17
4: C4-C5-C6-O7 -17°; C5-C6-O7-H22 179°; C6-C8-C9-O10 0°; C8-C9-C11-P12 -93°; C9-C11-P12-C13 51°; hydrogen bond O7-H···O10 1.61 Å, 0.22
5: C4-C5-C6-O7 -16°; C5-C6-O7-H22 179°; C6-C8-C9-O10 1°; C8-C9-C11-P12 -75°; C9-C11-P12-C13 -168°; hydrogen bond O7-H···O10 1.62 Å, 2.47

## Cc1ccc(/C(O)=C\C(=O)CP(C)C)cc1

1: C4-C5-C6-O7 -128°; C5-C6-O7-H22 10°; C6-C8-C9-O10 -13°; C8-C9-C11-P12 -96°; C9-C11-P12-C13 40°, 0.00
2: C4-C5-C6-O7 101°; C5-C6-O7-H22 178°; C6-C8-C9-O10 175°; C8-C9-C11-P12 -80°; C9-C11-P12-C13 -79°, 1.14
3: C4-C5-C6-O7 -48°; C5-C6-O7-H22 -9°; C6-C8-C9-O10 0°; C8-C9-C11-P12 76°; C9-C11-P12-C13 67°, 1.64
4: C4-C5-C6-O7 -50°; C5-C6-O7-H22 -9°; C6-C8-C9-O10 1°; C8-C9-C11-P12 -80°; C9-C11-P12-C13 -71°, 1.92
5: C4-C5-C6-O7 127°; C5-C6-O7-H22 -10°; C6-C8-C9-O10 -3°; C8-C9-C11-P12 -81°; C9-C11-P12-C13 -72°, 1.95

## C(=C/[C@H]1NCN[C@H]2CSCCC[C@@H]12)/C1CCCC1

1: C1-C2-C3-N4 159°; C2-C1-C14-C15 -131°; C2 on C3 equatorial; C8 on C7 equatorial; C12 on C13 axial, 0.00
2: C1-C2-C3-N4 158°; C2-C1-C14-C15 111°; C2 on C3 equatorial; C8 on C7 equatorial; C12 on C13 axial, 4.22
3: C1-C2-C3-N4 171°; C2-C1-C14-C15 -50°; C2 on C3 equatorial; C8 on C7 equatorial; C12 on C13 axial, 11.20
4: C1-C2-C3-N4 -2°; C2-C1-C14-C15 159°; C2 on C3 equatorial; C8 on C7 equatorial; C12 on C13 axial, 11.75

## C(=C/[C@H]1NCN[C@@H]2CSCCC[C@@H]12)/C1CCCC1

1: C1-C2-C3-N4 60°; C2-C1-C14-C15 133°; C2 on C3 axial; C8 on C7 equatorial; C12 on C13 equatorial, 0.00
2: C1-C2-C3-N4 131°; C2-C1-C14-C15 124°; C2 on C3 axial; C8 on C7 equatorial; C12 on C13 equatorial, 1.08
3: C1-C2-C3-N4 131°; C2-C1-C14-C15 125°; C2 on C3 axial; C8 on C7 equatorial; C12 on C13 equatorial, 1.10
4: C1-C2-C3-N4 131°; C2-C1-C14-C15 -122°; C2 on C3 axial; C8 on C7 equatorial; C12 on C13 equatorial, 10.14
5: C1-C2-C3-N4 97°; C2-C1-C14-C15 -61°; C2 on C3 axial; C8 on C7 equatorial; C12 on C13 equatorial, 13.15

## O=C(O)C/C(CC1CC1)=N/O

1: O1-C2-O3-H12 -1°; O1-C2-C4-C5 -3°; C2-C4-C5-C6 -67°; C4-C5-C6-C7 -88°; C5-C6-C7-C8 87°, 0.00
2: O1-C2-O3-H12 1°; O1-C2-C4-C5 3°; C2-C4-C5-C6 66°; C4-C5-C6-C7 94°; C5-C6-C7-C8 -156°, 0.01
3: O1-C2-O3-H12 -1°; O1-C2-C4-C5 -5°; C2-C4-C5-C6 -67°; C4-C5-C6-C7 -73°; C5-C6-C7-C8 -147°, 1.59
4: O1-C2-O3-H12 0°; O1-C2-C4-C5 -118°; C2-C4-C5-C6 56°; C4-C5-C6-C7 75°; C5-C6-C7-C8 -156°, 1.86

## O=C(O)C/C(CC1CC1)=N\O

1: O1-C2-O3-H12 180°; O1-C2-C4-C5 -118°; C2-C4-C5-C6 94°; C4-C5-C6-C7 -59°; C5-C6-C7-C8 -147°; hydrogen bond O3-H···O11 1.84 Å, 0.00
2: O1-C2-O3-H12 0°; O1-C2-C4-C5 8°; C2-C4-C5-C6 -69°; C4-C5-C6-C7 -54°; C5-C6-C7-C8 89°, 2.33
3: O1-C2-O3-H12 0°; O1-C2-C4-C5 6°; C2-C4-C5-C6 -99°; C4-C5-C6-C7 60°; C5-C6-C7-C8 -89°, 2.33
4: O1-C2-O3-H12 0°; O1-C2-C4-C5 120°; C2-C4-C5-C6 -57°; C4-C5-C6-C7 -67°; C5-C6-C7-C8 157°, 4.28
5: O1-C2-O3-H12 0°; O1-C2-C4-C5 13°; C2-C4-C5-C6 -90°; C4-C5-C6-C7 -66°; C5-C6-C7-C8 -147°, 4.84